## Deprotonation enthalpies, computed (isolated molecules, 298.15 K, ±0.03 eV)

### Cc1ccnc(Cc2cscc2S(N)(=O)=O)c1

{"ion_formed": "Cc1ccnc(Cc2cscc2S([NH-])(=O)=O)c1", "atom": "N", "deprotonation_enthalpy_ev": 14.705}

### NC1CCC(Cl)CC1F

{"ion_formed": "[NH-]C1CCC(Cl)CC1F", "atom": "N", "deprotonation_enthalpy_ev": 16.686}

### C=COC(C=Cc1ccc(C#N)cc1)S(C)=O

{"ion_formed": "C=CO[C-](C=Cc1ccc(C#N)cc1)S(C)=O", "atom": "C", "deprotonation_enthalpy_ev": 14.556}
{"ion_formed": "C=COC(C=Cc1ccc(C#N)cc1)S([CH2-])=O", "atom": "C", "deprotonation_enthalpy_ev": 15.612}